# Calculated bond lengths and angles (isolated molecules, atoms numbered as in the SMILES, hydrogens last)

## O=C(O)C[C@H]1C[C@H]1/C=C/[N+](=O)[O-]

| bond | length (Å) |
| --- | --- |
| O1=C2 | 1.202 |
| C2-O3 | 1.347 |
| C2-C4 | 1.507 |
| C4-C5 | 1.501 |
| C5-C6 | 1.492 |
| C6-C7 | 1.516 |
| C7-C8 | 1.462 |
| C8=C9 | 1.330 |
| C9-N10 | 1.452 |
| N10=O11 | 1.225 |
| N10-O12 | 1.223 |
| C7-C5 | 1.516 |
| O3-H13 | 0.966 |
| C4-H14 | 1.089 |
| C4-H15 | 1.092 |
| C5-H16 | 1.080 |
| C6-H17 | 1.081 |
| C6-H18 | 1.079 |
| C7-H19 | 1.080 |
| C8-H20 | 1.083 |
| C9-H21 | 1.077 |

| angle | value (degrees) |
| --- | --- |
| O1-C2-O3 | 123.0 |
| O1-C2-C4 | 125.6 |
| O3-C2-C4 | 111.4 |
| C2-C4-C5 | 112.0 |
| C4-C5-C6 | 120.8 |
| C4-C5-C7 | 120.8 |
| C6-C5-C7 | 60.5 |
| C5-C6-C7 | 60.5 |
| C6-C7-C8 | 118.9 |
| C6-C7-C5 | 58.9 |
| C8-C7-C5 | 120.0 |
| C7-C8-C9 | 123.5 |
| C8-C9-N10 | 120.3 |
| C9-N10-O11 | 115.8 |

## O=C(O)C[C@H]1C[C@@H]1/C=C/[N+](=O)[O-]

| bond | length (Å) |
| --- | --- |
| O1=C2 | 1.203 |
| C2-O3 | 1.347 |
| C2-C4 | 1.506 |
| C4-C5 | 1.499 |
| C5-C6 | 1.501 |
| C6-C7 | 1.512 |
| C7-C8 | 1.476 |
| C8=C9 | 1.328 |
| C9-N10 | 1.456 |
| N10=O11 | 1.225 |
| N10-O12 | 1.223 |
| C7-C5 | 1.497 |
| O3-H13 | 0.966 |
| C4-H14 | 1.091 |
| C4-H15 | 1.092 |
| C5-H16 | 1.081 |
| C6-H17 | 1.079 |
| C6-H18 | 1.080 |
| C7-H19 | 1.084 |
| C8-H20 | 1.083 |
| C9-H21 | 1.077 |

| angle | value (degrees) |
| --- | --- |
| O1-C2-O3 | 122.8 |
| O1-C2-C4 | 125.5 |
| O3-C2-C4 | 111.7 |
| C2-C4-C5 | 111.3 |
| C4-C5-C6 | 120.6 |
| C4-C5-C7 | 119.2 |
| C6-C5-C7 | 60.6 |
| C5-C6-C7 | 59.6 |
| C6-C7-C8 | 120.2 |
| C6-C7-C5 | 59.9 |
| C8-C7-C5 | 121.5 |
| C7-C8-C9 | 122.8 |
| C8-C9-N10 | 120.5 |
| C9-N10-O11 | 115.8 |

## O=C(O)C[C@H]1C[C@H]1/C=C/c1ccco1

| bond | length (Å) |
| --- | --- |
| O1=C2 | 1.202 |
| C2-O3 | 1.350 |
| C2-C4 | 1.506 |
| C4-C5 | 1.501 |
| C5-C6 | 1.496 |
| C6-C7 | 1.513 |
| C7-C8 | 1.470 |
| C8=C9 | 1.341 |
| C9-C10 | 1.443 |
| C10:C11 | 1.363 |
| C11:C12 | 1.430 |
| C12:C13 | 1.354 |
| C13:O14 | 1.360 |
| C7-C5 | 1.515 |
| O14:C10 | 1.364 |
| O3-H15 | 0.965 |
| C4-H16 | 1.088 |
| C4-H17 | 1.093 |
| C5-H18 | 1.080 |
| C6-H19 | 1.081 |
| C6-H20 | 1.079 |
| C7-H21 | 1.081 |
| C8-H22 | 1.084 |
| C9-H23 | 1.083 |
| C11-H24 | 1.076 |
| C12-H25 | 1.075 |
| C13-H26 | 1.074 |

| angle | value (degrees) |
| --- | --- |
| O1-C2-O3 | 122.7 |
| O1-C2-C4 | 125.8 |
| O3-C2-C4 | 111.6 |
| C2-C4-C5 | 111.9 |
| C4-C5-C6 | 120.6 |
| C4-C5-C7 | 120.4 |
| C6-C5-C7 | 60.3 |
| C5-C6-C7 | 60.5 |
| C6-C7-C8 | 119.5 |
| C6-C7-C5 | 59.2 |
| C8-C7-C5 | 120.9 |
| C7-C8-C9 | 123.7 |
| C8-C9-C10 | 124.5 |
| C9-C10-C11 | 131.9 |

## O=C(O)C[C@H]1C[C@H]1/C=C\c1ccco1

| bond | length (Å) |
| --- | --- |
| O1=C2 | 1.203 |
| C2-O3 | 1.348 |
| C2-C4 | 1.506 |
| C4-C5 | 1.500 |
| C5-C6 | 1.497 |
| C6-C7 | 1.507 |
| C7-C8 | 1.476 |
| C8=C9 | 1.343 |
| C9-C10 | 1.446 |
| C10:C11 | 1.365 |
| C11:C12 | 1.428 |
| C12:C13 | 1.356 |
| C13:O14 | 1.356 |
| C7-C5 | 1.516 |
| O14:C10 | 1.370 |
| O3-H15 | 0.966 |
| C4-H16 | 1.089 |
| C4-H17 | 1.093 |
| C5-H18 | 1.081 |
| C6-H19 | 1.079 |
| C6-H20 | 1.082 |
| C7-H21 | 1.082 |
| C8-H22 | 1.084 |
| C9-H23 | 1.082 |
| C11-H24 | 1.075 |
| C12-H25 | 1.075 |
| C13-H26 | 1.074 |

| angle | value (degrees) |
| --- | --- |
| O1-C2-O3 | 122.6 |
| O1-C2-C4 | 125.6 |
| O3-C2-C4 | 111.7 |
| C2-C4-C5 | 111.7 |
| C4-C5-C6 | 120.5 |
| C4-C5-C7 | 119.6 |
| C6-C5-C7 | 60.0 |
| C5-C6-C7 | 60.6 |
| C6-C7-C8 | 119.3 |
| C6-C7-C5 | 59.4 |
| C8-C7-C5 | 120.8 |
| C7-C8-C9 | 125.4 |
| C8-C9-C10 | 126.1 |
| C9-C10-C11 | 134.9 |

## O=C(O)C[C@H]1C[C@@H]1/C=C\c1ccco1

| bond | length (Å) |
| --- | --- |
| O1=C2 | 1.204 |
| C2-O3 | 1.348 |
| C2-C4 | 1.502 |
| C4-C5 | 1.511 |
| C5-C6 | 1.495 |
| C6-C7 | 1.511 |
| C7-C8 | 1.470 |
| C8=C9 | 1.342 |
| C9-C10 | 1.449 |
| C10:C11 | 1.366 |
| C11:C12 | 1.429 |
| C12:C13 | 1.355 |
| C13:O14 | 1.356 |
| C7-C5 | 1.514 |
| O14:C10 | 1.370 |
| O3-H15 | 0.966 |
| C4-H16 | 1.090 |
| C4-H17 | 1.088 |
| C5-H18 | 1.082 |
| C6-H19 | 1.080 |
| C6-H20 | 1.080 |
| C7-H21 | 1.081 |
| C8-H22 | 1.085 |
| C9-H23 | 1.082 |
| C11-H24 | 1.076 |
| C12-H25 | 1.075 |
| C13-H26 | 1.074 |

| angle | value (degrees) |
| --- | --- |
| O1-C2-O3 | 122.5 |
| O1-C2-C4 | 125.5 |
| O3-C2-C4 | 111.9 |
| C2-C4-C5 | 109.8 |
| C4-C5-C6 | 119.5 |
| C4-C5-C7 | 118.4 |
| C6-C5-C7 | 60.3 |
| C5-C6-C7 | 60.5 |
| C6-C7-C8 | 118.7 |
| C6-C7-C5 | 59.2 |
| C8-C7-C5 | 119.4 |
| C7-C8-C9 | 126.6 |
| C8-C9-C10 | 127.0 |
| C9-C10-C11 | 135.8 |

## O=C(O)C/C=C/[C@H]1C[C@H]1Br

| bond | length (Å) |
| --- | --- |
| O1=C2 | 1.202 |
| C2-O3 | 1.350 |
| C2-C4 | 1.506 |
| C4-C5 | 1.493 |
| C5=C6 | 1.333 |
| C6-C7 | 1.472 |
| C7-C8 | 1.517 |
| C8-C9 | 1.488 |
| C9-Br10 | 1.910 |
| C9-C7 | 1.505 |
| O3-H11 | 0.965 |
| C4-H12 | 1.094 |
| C4-H13 | 1.089 |
| C5-H14 | 1.083 |
| C6-H15 | 1.085 |
| C7-H16 | 1.082 |
| C8-H17 | 1.080 |
| C8-H18 | 1.080 |
| C9-H19 | 1.078 |

| angle | value (degrees) |
| --- | --- |
| O1-C2-O3 | 122.7 |
| O1-C2-C4 | 126.1 |
| O3-C2-C4 | 111.2 |
| C2-C4-C5 | 112.7 |
| C4-C5-C6 | 123.2 |
| C5-C6-C7 | 123.4 |
| C6-C7-C8 | 119.6 |
| C6-C7-C9 | 121.6 |
| C8-C7-C9 | 59.0 |
| C7-C8-C9 | 60.1 |
| C8-C9-Br10 | 119.8 |
| C8-C9-C7 | 60.9 |
| Br10-C9-C7 | 120.9 |